Computed proton affinities of NC1CCC=CC1Cl (gas phase, 298.15 K, ±0.5 kcal/mol):

{"ion_formed": "[NH3+]C1CCC=CC1Cl", "atom": "N", "proton_affinity_kcal_per_mol": 220.1}